Relaxed molecules: calculated positions (Å); atoms in the order of the SMILES, hydrogens last

atom,x (Å),y (Å),z (Å)
O1,-2.245,2.383,-2.564
C2,-1.815,1.892,-1.307
C3,-0.640,2.671,-0.807
O4,0.601,2.410,-1.485
C5,0.497,2.051,-0.110
C6,0.560,0.606,0.232
C7,0.417,0.220,1.565
C8,0.470,-1.120,1.918
C9,0.682,-2.082,0.935
C10,0.699,-3.532,1.314
F11,1.422,-4.265,0.462
F12,-0.536,-4.055,1.326
F13,1.209,-3.721,2.536
C14,0.839,-1.707,-0.393
C15,0.779,-0.363,-0.742
H16,-1.508,2.299,-3.172
H17,-1.571,0.829,-1.359
H18,-2.656,2.019,-0.625
H19,-0.821,3.727,-0.636
H20,1.065,2.696,0.554
H21,0.266,0.972,2.328
H22,0.359,-1.418,2.951
H23,1.017,-2.458,-1.148
H24,0.909,-0.056,-1.771

SMILES: OC[C@@H]1O[C@@H]1c1ccc(C(F)(F)F)cc1

---

atom,x (Å),y (Å),z (Å)
C1,2.367,-0.620,0.552
Si2,0.524,-0.616,0.259
C3,0.120,-1.260,-1.438
C4,-0.350,-1.588,1.586
C5,-0.111,1.198,0.373
C6,0.653,1.999,-0.621
O7,0.301,2.244,-1.754
C8,-1.604,1.187,0.260
C9,-2.304,1.315,-0.864
Br10,-4.191,1.246,-0.849
H11,2.746,-1.643,0.551
H12,2.622,-0.174,1.514
H13,2.900,-0.072,-0.226
H14,-0.957,-1.288,-1.601
H15,0.562,-0.635,-2.214
H16,0.507,-2.274,-1.559
H17,-0.152,-1.176,2.576
H18,-1.428,-1.594,1.425
H19,-0.007,-2.624,1.582
H20,0.184,1.530,1.373
H21,1.641,2.343,-0.266
H22,-2.141,1.023,1.187
H23,-1.880,1.476,-1.840

SMILES: C[Si](C)(C)[C@@H](C=O)/C=C/Br